Bond dissociation enthalpies, calculated (isolated molecules, 298.15 K, ±0.02 eV)

CC(C)CC(C)C(C)(C)C:

bond,radicals formed,bond dissociation enthalpy (eV)
C-H,[CH2]C(C)CC(C)C(C)(C)C + [H],4.412
C-H,[CH2]C(C)(C)C(C)CC(C)C + [H],4.397
C-H,[CH2]C(CC(C)C)C(C)(C)C + [H],4.345
C-H,CC(C)[CH]C(C)C(C)(C)C + [H],4.217
C-H,C[C](C)CC(C)C(C)(C)C + [H],4.172
C-H,C[C](CC(C)C)C(C)(C)C + [H],4.152
C-C,[CH3] + C[CH]CC(C)C(C)(C)C,3.783
C-C,C[CH]C + [CH2]C(C)C(C)(C)C,3.718
C-C,CC(C)C[CH]C(C)(C)C + [CH3],3.703
C-C,[CH2]C(C)C + C[CH]C(C)(C)C,3.686
C-C,C[C](C)C(C)CC(C)C + [CH3],3.654
C-C,C[CH]CC(C)C + C[C](C)C,3.520

CC(C)CC(C)C1CC1:

bond,radicals formed,bond dissociation enthalpy (eV)
C-H,CC(C)CC(C)C1[CH]C1 + [H],4.714
C-H,CC(C)CC(C)[C]1CC1 + [H],4.609
C-H,[CH2]C(CC(C)C)C1CC1 + [H],4.413
C-H,[CH2]C(C)CC(C)C1CC1 + [H],4.401
C-H,CC(C)[CH]C(C)C1CC1 + [H],4.310
C-C,C[CH]CC(C)C + [CH]1CC1,4.198
C-H,C[C](C)CC(C)C1CC1 + [H],4.179
C-H,C[C](CC(C)C)C1CC1 + [H],4.117
C-C,[CH3] + C[CH]CC(C)C1CC1,3.811
C-C,C[CH]C + [CH2]C(C)C1CC1,3.783
C-C,CC(C)C[CH]C1CC1 + [CH3],3.733
C-C,[CH2]C(C)C + C[CH]C1CC1,3.727

CC(C)CC(C)Cc1ccccc1:

bond,radicals formed,bond dissociation enthalpy (eV)
C-H,CC(C)CC(C)Cc1cc[c]cc1 + [H],4.894
C-H,CC(C)CC(C)Cc1c[c]ccc1 + [H],4.875
C-H,CC(C)CC(C)Cc1[c]cccc1 + [H],4.871
C-C,[CH2]C(C)CC(C)C + [c]1ccccc1,4.484
C-H,[CH2]C(C)CC(C)Cc1ccccc1 + [H],4.421
C-H,[CH2]C(Cc1ccccc1)CC(C)C + [H],4.407
C-H,CC(C)[CH]C(C)Cc1ccccc1 + [H],4.317
C-H,C[C](Cc1ccccc1)CC(C)C + [H],4.192
C-H,C[C](C)CC(C)Cc1ccccc1 + [H],4.182
C-C,CC(C)C[CH]Cc1ccccc1 + [CH3],3.827
C-C,[CH2]C(C)C + C[CH]Cc1ccccc1,3.821
C-H,CC(C)CC(C)[CH]c1ccccc1 + [H],3.812
C-C,[CH3] + C[CH]CC(C)Cc1ccccc1,3.803
C-C,C[CH]C + [CH2]C(C)Cc1ccccc1,3.786
C-C,C[CH]CC(C)C + [CH2]c1ccccc1,3.288

CC(C)CC(C)N(C)C:

bond,radicals formed,bond dissociation enthalpy (eV)
C-H,[CH2]C(CC(C)C)N(C)C + [H],4.410
C-H,[CH2]C(C)CC(C)N(C)C + [H],4.403
C-H,CC(C)[CH]C(C)N(C)C + [H],4.283
C-H,C[C](C)CC(C)N(C)C + [H],4.183
C-H,C[C](CC(C)C)N(C)C + [H],3.995
C-H,[CH2]N(C)C(C)CC(C)C + [H],3.940
C-C,[CH3] + C[CH]CC(C)N(C)C,3.847
C-C,C[CH]C + [CH2]C(C)N(C)C,3.793
C-C,CC(C)C[CH]N(C)C + [CH3],3.492
C-C,[CH2]C(C)C + C[CH]N(C)C,3.485
C-N,C[CH]CC(C)C + C[N]C,3.344
C-N,C[N]C(C)CC(C)C + [CH3],3.331